# Calculated isomers of C5H9BF2O2 (gas phase, 298.15 K, ±1.9 kJ/mol)

| isomer | ΔH relative to the lowest isomer listed (kJ/mol) |
| --- | --- |
| OB(O)[C@@H]1C[C@@H](C(F)F)C1 | 9 |
| OB(O)[C@H]1CC[C@@H]1C(F)F | 0 |